# Calculated conformers (isolated molecules, atoms numbered as in the SMILES, hydrogens last, from a machine-learned potential, ±0.4 kJ/mol)

## CP(C)[C@@H]1C[C@H](C(F)F)c2ccccc2O1

conformer	shape	relative energy (kJ/mol)
1	C1-P2-C4-C5 72°; C5-C6-C7-F8 165°	0.00
2	C1-P2-C4-C5 -75°; C5-C6-C7-F8 49°	3.54
3	C1-P2-C4-C5 174°; C5-C6-C7-F8 166°	4.59
4	C1-P2-C4-C5 41°; C5-C6-C7-F8 49°	8.85
5	C1-P2-C4-C5 45°; C5-C6-C7-F8 167°	14.76

## CP(C)[C@@H]1C[C@@H](/C=N/O)[C@]1(C)S(=O)(=O)c1ccnc2ccncc12

conformer	shape	relative energy (kJ/mol)
1	C1-P2-C4-C5 30°; C5-C6-C7-N8 1°; C7-N8-O9-H36 179°; C6-C10-S12-O13 -65°; C10-S12-C15-C16 91°	0.00
2	C1-P2-C4-C5 -179°; C5-C6-C7-N8 3°; C7-N8-O9-H36 179°; C6-C10-S12-O13 -48°; C10-S12-C15-C16 -93°	3.21
3	C1-P2-C4-C5 -178°; C5-C6-C7-N8 125°; C7-N8-O9-H36 -178°; C6-C10-S12-O13 -45°; C10-S12-C15-C16 96°	4.12
4	C1-P2-C4-C5 -70°; C5-C6-C7-N8 7°; C7-N8-O9-H36 178°; C6-C10-S12-O13 -42°; C10-S12-C15-C16 97°	6.97
5	C1-P2-C4-C5 29°; C5-C6-C7-N8 128°; C7-N8-O9-H36 -178°; C6-C10-S12-O13 -41°; C10-S12-C15-C16 97°	9.74

## CP(C)[C@@H]1C[C@@H](/C=N\O)[C@]1(C)S(=O)(=O)c1ccnc2ccncc12

conformer	shape	relative energy (kJ/mol)
1	C1-P2-C4-C5 -172°; C5-C6-C7-N8 -173°; C7-N8-O9-H36 176°; C6-C10-S12-O13 -41°; C10-S12-C15-C16 90°	0.00
2	C1-P2-C4-C5 30°; C5-C6-C7-N8 -57°; C7-N8-O9-H36 -179°; C6-C10-S12-O13 66°; C10-S12-C15-C16 91°	1.75
3	C1-P2-C4-C5 29°; C5-C6-C7-N8 -120°; C7-N8-O9-H36 177°; C6-C10-S12-O13 -177°; C10-S12-C15-C16 -89°	3.86
4	C1-P2-C4-C5 30°; C5-C6-C7-N8 -133°; C7-N8-O9-H36 -177°; C6-C10-S12-O13 -63°; C10-S12-C15-C16 92°	6.26

## CP(C)[C@@H]1C[C@H](/C=N/O)[C@@]1(C)S(=O)(=O)c1ccnc2ccncc12

conformer	shape	relative energy (kJ/mol)
1	C1-P2-C4-C5 19°; C5-C6-C7-N8 -1°; C7-N8-O9-H36 -178°; C6-C10-S12-O13 57°; C10-S12-C15-C16 97°	0.00
2	C1-P2-C4-C5 -170°; C5-C6-C7-N8 135°; C7-N8-O9-H36 -180°; C6-C10-S12-O13 179°; C10-S12-C15-C16 92°	0.46
3	C1-P2-C4-C5 -69°; C5-C6-C7-N8 135°; C7-N8-O9-H36 -180°; C6-C10-S12-O13 46°; C10-S12-C15-C16 91°	0.63
4	C1-P2-C4-C5 -62°; C5-C6-C7-N8 -6°; C7-N8-O9-H36 -179°; C6-C10-S12-O13 172°; C10-S12-C15-C16 -97°	1.95
5	C1-P2-C4-C5 -168°; C5-C6-C7-N8 -1°; C7-N8-O9-H36 180°; C6-C10-S12-O13 53°; C10-S12-C15-C16 -100°	5.26

## CP(C)[C@@H]1C[C@@H](/C=N/O)[C@@H]2CCCCCC[C@@H]2N1

conformer	shape	relative energy (kJ/mol)
1	C1-P2-C4-C5 -174°; C5-C6-C7-N8 -122°; C7-N8-O9-H30 180°; P2 on C4 equatorial; C7 on C6 axial; C11 on C10 axial; C16 on C17 equatorial	0.00
2	C1-P2-C4-C5 73°; C5-C6-C7-N8 -8°; C7-N8-O9-H30 -180°; P2 on C4 equatorial; C7 on C6 axial; C11 on C10 axial; C16 on C17 equatorial	0.55
3	C1-P2-C4-C5 179°; C5-C6-C7-N8 -124°; C7-N8-O9-H30 -179°	4.60
4	C1-P2-C4-C5 -60°; C5-C6-C7-N8 -3°; C7-N8-O9-H30 -180°	8.72
5	C1-P2-C4-C5 69°; C5-C6-C7-N8 -2°; C7-N8-O9-H30 180°	8.73

## CP(C)[C@@H]1C[C@@H](/C=N\O)[C@@H]2CCCCCC[C@@H]2N1

conformer	shape	relative energy (kJ/mol)
1	C1-P2-C4-C5 70°; C5-C6-C7-N8 -161°; C7-N8-O9-H30 178°; P2 on C4 equatorial; C7 on C6 axial; C11 on C10 axial; C16 on C17 equatorial	0.00
2	C1-P2-C4-C5 -175°; C5-C6-C7-N8 -161°; C7-N8-O9-H30 178°; P2 on C4 equatorial; C7 on C6 axial; C11 on C10 axial; C16 on C17 equatorial	2.23
3	C1-P2-C4-C5 71°; C5-C6-C7-N8 -76°; C7-N8-O9-H30 -179°; P2 on C4 equatorial; C7 on C6 axial; C11 on C10 axial; C16 on C17 equatorial	2.90
4	C1-P2-C4-C5 -75°; C5-C6-C7-N8 -159°; C7-N8-O9-H30 178°; P2 on C4 equatorial; C7 on C6 axial; C11 on C10 axial; C16 on C17 equatorial	5.52
5	C1-P2-C4-C5 173°; C5-C6-C7-N8 -75°; C7-N8-O9-H30 -179°; P2 on C4 equatorial; C7 on C6 axial; C11 on C10 axial; C16 on C17 equatorial	5.65